Geometry and vibrations, computed (gas phase, Å, at the energy minimum):

COC(=O)[C@]12CCC[C@H]1C[C@@H](S)CN2[C@@H](C)c1cnno1, C14H21N3O3S

42
C14H21N3O3S
C 2.799 -2.997 -0.019
O 1.613 -2.305 0.393
C 0.909 -1.756 -0.612
O 1.248 -1.835 -1.769
C -0.296 -0.967 -0.113
C -0.883 -1.499 1.200
C -2.275 -0.880 1.247
C -2.762 -0.959 -0.205
C -1.495 -1.137 -1.080
C -1.442 -0.277 -2.337
C -1.026 1.166 -2.079
S -2.384 2.150 -1.349
C 0.237 1.177 -1.236
N 0.063 0.456 0.020
C 1.136 0.741 0.981
C 2.550 0.878 0.404
C 0.761 1.969 1.751
C -0.365 2.723 1.800
N -0.130 3.726 2.714
N 1.018 3.629 3.202
O 1.655 2.483 2.597
H 3.255 -3.362 0.894
H 3.470 -2.321 -0.542
H 2.541 -3.821 -0.679
H -0.953 -2.586 1.118
H -0.280 -1.286 2.079
H -2.204 0.159 1.565
H -2.933 -1.400 1.942
H -3.333 -0.077 -0.486
H -3.419 -1.817 -0.350
H -1.457 -2.178 -1.408
H -0.694 -0.699 -3.010
H -2.405 -0.313 -2.848
H -0.802 1.633 -3.037
H -1.870 3.344 -1.665
H 1.048 0.755 -1.848
H 0.506 2.204 -0.989
H 1.163 -0.082 1.694
H 3.266 0.954 1.220
H 2.805 0.011 -0.202
H 2.650 1.770 -0.212
H -1.285 2.627 1.255

Vibrational wavenumbers, cm⁻¹: 35, 42, 57, 64, 82, 108, 124, 140, 153, 156, 176, 180, 198, 207, 229, 239, 256, 276, 293, 316, 340, 368, 385, 393, 416, 464, 493, 532, 560, 605, 619, 632, 665, 691, 700, 742, 750, 775, 795, 822, 855, 859, 871, 881, 938, 945, 950, 966, 979, 989, 991, 1018, 1039, 1046, 1062, 1079, 1087, 1090, 1106, 1128, 1144, 1153, 1163, 1184, 1202, 1208, 1221, 1226, 1241, 1257, 1266, 1292, 1295, 1316, 1326, 1329, 1334, 1341, 1355, 1359, 1373, 1380, 1393, 1409, 1411, 1427, 1440, 1476, 1484, 1492, 1494, 1496, 1499, 1500, 1508, 1512, 1518, 1615, 1768, 2697, 2964, 3038, 3048, 3050, 3056, 3063, 3064, 3070, 3076, 3081, 3092, 3096, 3111, 3123, 3129, 3139, 3142, 3146, 3181, 3292
Zero-point energy: 915 kJ/mol
Entropy at 298.15 K (vibrations below 60 cm^-1 counted as 60): 610.0 J/(mol K)
Rotational constants (GHz): 0.360, 0.280, 0.204

COC(=O)[C@]12CCC[C@H]1C[C@H]([N+](=O)[O-])C[C@@H](SC)C2, C13H21NO4S

40
C13H21NO4S
C -0.612 -2.680 -2.796
O -0.210 -2.208 -1.505
C -1.038 -1.295 -0.964
O -2.022 -0.896 -1.535
C -0.610 -0.911 0.444
C -1.215 -1.999 1.373
C -2.604 -1.478 1.715
C -2.329 -0.003 1.974
C -1.328 0.413 0.882
C -0.409 1.520 1.387
C 0.485 2.175 0.343
N -0.197 3.365 -0.292
O 0.535 4.182 -0.833
O -1.415 3.428 -0.266
C 0.889 1.273 -0.815
C 1.660 0.026 -0.390
S 3.252 0.408 0.395
C 4.119 1.201 -0.969
C 0.914 -0.897 0.585
H -0.653 -1.857 -3.504
H 0.140 -3.403 -3.089
H -1.593 -3.146 -2.739
H -1.200 -2.987 0.914
H -0.606 -2.046 2.280
H -3.049 -1.990 2.567
H -3.271 -1.592 0.860
H -1.862 0.109 2.958
H -3.221 0.622 1.961
H -1.890 0.787 0.027
H -1.027 2.293 1.845
H 0.236 1.138 2.180
H 1.375 2.600 0.801
H 1.492 1.854 -1.512
H -0.011 0.972 -1.358
H 1.879 -0.538 -1.299
H 5.142 1.358 -0.636
H 4.129 0.554 -1.844
H 3.683 2.165 -1.221
H 1.142 -0.609 1.614
H 1.297 -1.909 0.461

Vibrational wavenumbers, cm⁻¹: 20, 42, 45, 53, 73, 94, 124, 130, 131, 164, 174, 202, 212, 217, 240, 262, 298, 316, 341, 350, 364, 388, 425, 439, 470, 542, 560, 603, 631, 651, 680, 702, 740, 764, 784, 795, 849, 861, 876, 888, 905, 931, 943, 966, 977, 980, 996, 1002, 1013, 1039, 1049, 1060, 1107, 1114, 1126, 1173, 1185, 1188, 1195, 1198, 1215, 1221, 1244, 1254, 1262, 1278, 1307, 1314, 1318, 1334, 1350, 1354, 1359, 1361, 1374, 1385, 1388, 1397, 1407, 1421, 1471, 1475, 1477, 1492, 1493, 1496, 1497, 1506, 1509, 1512, 1515, 1604, 1778, 3019, 3033, 3042, 3044, 3045, 3055, 3056, 3059, 3064, 3089, 3098, 3099, 3101, 3105, 3108, 3113, 3116, 3131, 3145, 3147, 3178
Zero-point energy: 890 kJ/mol
Entropy at 298.15 K (vibrations below 60 cm^-1 counted as 60): 593.6 J/(mol K)
Rotational constants (GHz): 0.402, 0.299, 0.235

COC(=O)[C@]12CCC[C@@H]1C[C@H]([N+](=O)[O-])C[C@@H](SC)C2, C13H21NO4S

40
C13H21NO4S
C -3.488 1.166 0.281
O -2.067 1.345 0.328
C -1.400 0.774 -0.691
O -1.954 0.157 -1.567
C 0.085 1.065 -0.615
C 0.303 2.408 -1.346
C 0.209 2.069 -2.838
C 0.669 0.599 -2.953
C 0.921 0.127 -1.511
C 0.760 -1.373 -1.329
C 1.031 -1.819 0.106
N 1.113 -3.324 0.065
O 0.094 -3.963 0.279
O 2.194 -3.807 -0.232
C -0.035 -1.379 1.096
C 0.241 -0.026 1.759
S 1.590 -0.115 2.973
C 0.823 -1.121 4.254
C 0.607 1.137 0.822
H -3.736 0.108 0.322
H -3.892 1.589 -0.635
H -3.876 1.686 1.149
H 1.309 2.753 -1.093
H -0.400 3.176 -1.024
H -0.820 2.163 -3.181
H 0.815 2.745 -3.438
H 1.575 0.495 -3.550
H -0.105 -0.010 -3.415
H 1.957 0.377 -1.257
H -0.246 -1.682 -1.614
H 1.469 -1.875 -1.989
H 2.025 -1.513 0.430
H -1.005 -1.358 0.595
H -0.129 -2.130 1.878
H -0.660 0.245 2.311
H 0.632 -2.136 3.915
H -0.102 -0.661 4.597
H 1.526 -1.159 5.083
H 0.272 2.061 1.292
H 1.696 1.209 0.743

Vibrational wavenumbers, cm⁻¹: 31, 36, 49, 66, 79, 98, 118, 144, 149, 162, 167, 179, 181, 199, 226, 257, 264, 282, 301, 323, 353, 388, 427, 433, 500, 519, 550, 588, 614, 649, 708, 728, 747, 760, 774, 805, 828, 852, 877, 886, 912, 929, 938, 972, 977, 984, 1004, 1022, 1029, 1049, 1071, 1093, 1097, 1118, 1140, 1154, 1174, 1185, 1192, 1210, 1215, 1234, 1250, 1264, 1269, 1292, 1294, 1307, 1317, 1329, 1344, 1355, 1357, 1363, 1369, 1378, 1392, 1407, 1414, 1424, 1475, 1477, 1486, 1490, 1492, 1496, 1496, 1500, 1508, 1511, 1518, 1606, 1779, 3001, 3023, 3039, 3043, 3047, 3052, 3064, 3064, 3065, 3072, 3092, 3096, 3098, 3106, 3109, 3111, 3126, 3130, 3145, 3146, 3180
Zero-point energy: 890 kJ/mol
Entropy at 298.15 K (vibrations below 60 cm^-1 counted as 60): 597.4 J/(mol K)
Rotational constants (GHz): 0.420, 0.286, 0.233

COC(=O)[C@]12CCC[C@H]1CC[C@H](NC(C)=O)S2, C12H19NO3S

36
C12H19NO3S
C -0.546 2.544 2.685
O -0.947 2.099 1.383
C -0.070 1.290 0.770
O 0.977 0.968 1.278
C -0.606 0.840 -0.579
C -1.163 2.051 -1.382
C -2.684 1.905 -1.337
C -2.879 0.395 -1.359
C -1.830 -0.118 -0.373
C -1.494 -1.599 -0.506
C -0.165 -1.927 0.163
C 1.032 -1.468 -0.671
N 2.232 -1.377 0.116
C 3.331 -2.125 -0.167
C 4.553 -1.811 0.660
O 3.339 -2.999 -1.018
S 0.683 0.075 -1.588
H -0.377 1.693 3.339
H -1.365 3.153 3.047
H 0.368 3.129 2.616
H -0.816 1.970 -2.413
H -0.807 2.999 -0.985
H -3.072 2.317 -0.405
H -3.171 2.417 -2.165
H -3.885 0.078 -1.088
H -2.657 0.005 -2.356
H -2.203 0.058 0.640
H -1.446 -1.876 -1.561
H -2.298 -2.184 -0.057
H -0.054 -2.999 0.326
H -0.114 -1.453 1.146
H 1.238 -2.200 -1.450
H 2.292 -0.595 0.748
H 4.898 -2.729 1.130
H 5.338 -1.465 -0.009
H 4.371 -1.058 1.422

Vibrational wavenumbers, cm⁻¹: 17, 41, 51, 60, 88, 96, 110, 155, 164, 184, 202, 217, 248, 281, 283, 323, 347, 366, 398, 411, 447, 463, 506, 537, 551, 572, 594, 636, 668, 733, 746, 772, 842, 859, 880, 911, 939, 945, 962, 983, 1001, 1017, 1026, 1047, 1054, 1060, 1077, 1095, 1124, 1132, 1150, 1183, 1185, 1201, 1222, 1232, 1243, 1262, 1271, 1301, 1310, 1322, 1339, 1342, 1355, 1363, 1369, 1380, 1394, 1407, 1477, 1482, 1488, 1491, 1494, 1496, 1497, 1503, 1508, 1510, 1541, 1738, 1771, 3024, 3036, 3040, 3042, 3055, 3057, 3058, 3066, 3086, 3088, 3101, 3104, 3111, 3123, 3142, 3148, 3150, 3181, 3614
Zero-point energy: 803 kJ/mol
Entropy at 298.15 K (vibrations below 60 cm^-1 counted as 60): 560.7 J/(mol K)
Rotational constants (GHz): 0.712, 0.302, 0.251

COC(=O)[C@]12CCC[C@@H]1CC[C@H](NC(C)=O)S2, C12H19NO3S

36
C12H19NO3S
C 3.223 -0.561 -1.161
O 1.884 -1.059 -1.273
C 0.942 -0.237 -0.807
O 1.201 0.872 -0.391
C -0.442 -0.876 -0.822
C -0.591 -1.831 -2.010
C -0.781 -0.866 -3.204
C -1.296 0.465 -2.594
C -1.571 0.118 -1.131
C -1.791 1.239 -0.135
C -2.143 0.659 1.235
C -1.066 -0.234 1.843
N 0.092 0.520 2.238
C 0.716 0.280 3.427
C 1.990 1.058 3.644
O 0.267 -0.477 4.269
S -0.671 -1.689 0.785
H 3.471 -0.392 -0.116
H 3.853 -1.334 -1.585
H 3.329 0.370 -1.711
H -1.489 -2.425 -1.844
H 0.250 -2.507 -2.132
H 0.165 -0.715 -3.722
H -1.481 -1.278 -3.928
H -0.533 1.243 -2.654
H -2.186 0.841 -3.095
H -2.473 -0.504 -1.106
H -2.624 1.857 -0.477
H -0.916 1.885 -0.077
H -2.334 1.462 1.948
H -3.056 0.068 1.146
H -1.440 -0.705 2.751
H 0.593 1.017 1.520
H 2.341 1.554 2.742
H 1.813 1.806 4.415
H 2.753 0.376 4.011

Vibrational wavenumbers, cm⁻¹: 18, 37, 51, 77, 82, 106, 127, 131, 171, 175, 212, 219, 228, 254, 294, 317, 365, 384, 406, 426, 444, 456, 512, 547, 584, 598, 625, 656, 670, 702, 745, 772, 809, 865, 889, 903, 914, 930, 960, 976, 994, 1013, 1022, 1041, 1053, 1060, 1092, 1111, 1122, 1127, 1183, 1185, 1192, 1209, 1219, 1235, 1248, 1268, 1278, 1288, 1306, 1323, 1329, 1336, 1344, 1355, 1374, 1387, 1407, 1423, 1477, 1481, 1481, 1495, 1497, 1497, 1501, 1505, 1507, 1522, 1553, 1748, 1751, 3000, 3039, 3049, 3051, 3055, 3066, 3068, 3071, 3088, 3099, 3105, 3112, 3119, 3137, 3150, 3150, 3152, 3183, 3599
Zero-point energy: 804 kJ/mol
Entropy at 298.15 K (vibrations below 60 cm^-1 counted as 60): 557.0 J/(mol K)
Rotational constants (GHz): 0.660, 0.352, 0.290

COC(=O)[C@]12CCC[C@@H]1CC[C@@H](NC(C)=O)S2, C12H19NO3S

36
C12H19NO3S
C 3.559 0.391 1.233
O 2.217 0.084 1.628
C 1.479 -0.489 0.668
O 1.933 -0.814 -0.402
C 0.017 -0.616 1.079
C -0.115 -1.046 2.540
C 0.211 -2.555 2.478
C -0.106 -2.998 1.024
C -0.728 -1.759 0.377
C -0.800 -1.702 -1.138
C -1.450 -0.403 -1.616
C -0.737 0.848 -1.126
N -1.358 2.036 -1.642
C -0.629 3.152 -1.953
C -1.446 4.367 -2.317
O 0.585 3.164 -1.936
S -0.749 0.985 0.710
H 4.092 -0.517 0.959
H 3.550 1.072 0.385
H 4.015 0.859 2.098
H -1.149 -0.886 2.847
H 0.535 -0.491 3.210
H 1.263 -2.720 2.708
H -0.369 -3.111 3.211
H -0.780 -3.852 0.985
H 0.806 -3.274 0.494
H -1.754 -1.667 0.754
H 0.195 -1.798 -1.566
H -1.397 -2.545 -1.494
H -2.491 -0.364 -1.280
H -1.453 -0.371 -2.708
H 0.301 0.862 -1.452
H -2.356 2.119 -1.564
H -2.473 4.123 -2.582
H -0.964 4.874 -3.147
H -1.454 5.045 -1.465

Vibrational wavenumbers, cm⁻¹: 29, 38, 51, 56, 71, 87, 113, 126, 165, 172, 196, 225, 237, 260, 268, 295, 336, 365, 415, 420, 427, 445, 469, 513, 533, 581, 610, 649, 654, 701, 743, 772, 812, 861, 882, 914, 917, 942, 958, 985, 1000, 1016, 1022, 1044, 1052, 1058, 1102, 1104, 1130, 1156, 1164, 1186, 1192, 1215, 1220, 1233, 1249, 1262, 1267, 1282, 1316, 1317, 1330, 1333, 1341, 1354, 1375, 1392, 1406, 1422, 1478, 1478, 1482, 1494, 1496, 1497, 1497, 1504, 1508, 1521, 1539, 1760, 1770, 3001, 3015, 3046, 3055, 3056, 3063, 3064, 3067, 3069, 3099, 3108, 3118, 3123, 3134, 3147, 3148, 3159, 3179, 3630
Zero-point energy: 802 kJ/mol
Entropy at 298.15 K (vibrations below 60 cm^-1 counted as 60): 568.1 J/(mol K)
Rotational constants (GHz): 0.703, 0.308, 0.260